Bond lengths and angles, calculated (isolated molecules, atoms numbered as in the SMILES, hydrogens last)

COC(=O)[C@H]1CC[C@H](C#N)C1

bond: length (Å)
C1-O2: 1.433
O2-C3: 1.341
C3=O4: 1.206
C3-C5: 1.508
C5-C6: 1.553
C6-C7: 1.525
C7-C8: 1.534
C8-C9: 1.467
C9#N10: 1.157
C8-C11: 1.542
C11-C5: 1.543

angle: value (degrees)
C1-O2-C3: 114.6
O2-C3-O4: 123.3
O2-C3-C5: 111.1
O4-C3-C5: 125.5
C3-C5-C6: 108.7
C3-C5-C11: 111.6
C6-C5-C11: 105.6
C5-C6-C7: 104.2
C6-C7-C8: 102.7
C7-C8-C9: 110.3
C7-C8-C11: 102.9
C9-C8-C11: 111.0
C8-C9-N10: 178.2
C8-C11-C5: 106.0

COC(=O)[C@H]1CC[C@@H](CC(=O)O)C1

bond: length (Å)
C1-O2: 1.431
O2-C3: 1.344
C3=O4: 1.207
C3-C5: 1.506
C5-C6: 1.554
C6-C7: 1.524
C7-C8: 1.526
C8-C9: 1.515
C9-C10: 1.503
C10=O11: 1.203
C10-O12: 1.350
C8-C13: 1.535
C13-C5: 1.542

angle: value (degrees)
C1-O2-C3: 114.5
O2-C3-O4: 123.0
O2-C3-C5: 111.3
O4-C3-C5: 125.6
C3-C5-C6: 108.4
C3-C5-C13: 112.1
C6-C5-C13: 105.3
C5-C6-C7: 104.1
C6-C7-C8: 102.7
C7-C8-C9: 113.5
C7-C8-C13: 103.0
C9-C8-C13: 113.7
C8-C9-C10: 113.2
C9-C10-O11: 126.1

COC(=O)[C@H]1CC[C@@H](F)C1

bond: length (Å)
C1-O2: 1.432
O2-C3: 1.345
C3=O4: 1.204
C3-C5: 1.505
C5-C6: 1.542
C6-C7: 1.525
C7-C8: 1.517
C8-F9: 1.398
C8-C10: 1.527
C10-C5: 1.539

angle: value (degrees)
C1-O2-C3: 114.3
O2-C3-O4: 123.2
O2-C3-C5: 110.6
O4-C3-C5: 126.2
C3-C5-C6: 111.8
C3-C5-C10: 113.8
C6-C5-C10: 105.1
C5-C6-C7: 102.4
C6-C7-C8: 102.9
C7-C8-F9: 108.0
C7-C8-C10: 105.4
F9-C8-C10: 108.9
C8-C10-C5: 106.0

COC(=O)[C@H]1CC[C@H](N)C1

bond: length (Å)
C1-O2: 1.431
O2-C3: 1.346
C3=O4: 1.206
C3-C5: 1.503
C5-C6: 1.542
C6-C7: 1.536
C7-C8: 1.524
C8-N9: 1.463
C8-C10: 1.524
C10-C5: 1.547

angle: value (degrees)
C1-O2-C3: 114.4
O2-C3-O4: 122.9
O2-C3-C5: 111.0
O4-C3-C5: 126.1
C3-C5-C6: 113.7
C3-C5-C10: 109.6
C6-C5-C10: 105.5
C5-C6-C7: 105.7
C6-C7-C8: 104.6
C7-C8-N9: 109.2
C7-C8-C10: 102.2
N9-C8-C10: 108.9
C8-C10-C5: 104.0

COC(=O)[C@H]1CC[C@H](OC(C)=O)C1

bond: length (Å)
C1-O2: 1.432
O2-C3: 1.344
C3=O4: 1.206
C3-C5: 1.507
C5-C6: 1.556
C6-C7: 1.528
C7-C8: 1.519
C8-O9: 1.448
O9-C10: 1.346
C10-C11: 1.500
C10=O12: 1.204
C8-C13: 1.520
C13-C5: 1.542

angle: value (degrees)
C1-O2-C3: 114.5
O2-C3-O4: 123.1
O2-C3-C5: 111.2
O4-C3-C5: 125.7
C3-C5-C6: 109.0
C3-C5-C13: 111.9
C6-C5-C13: 105.4
C5-C6-C7: 104.4
C6-C7-C8: 103.0
C7-C8-O9: 110.0
C7-C8-C13: 103.8
O9-C8-C13: 106.6
C8-O9-C10: 115.8
O9-C10-C11: 110.8